**Enthalpies of homolysis (computed, gas phase, 298.15 K, machine-learned potential, ±0.5 kcal/mol)**

**CC(=O)c1cnc(O)nc1**

bond	radicals formed	enthalpy of homolysis (kcal/mol)
C-C	methyl radical, [CH3] + O=[C]c1cnc(O)nc1	85.7
C-H	[CH2]C(=O)c1cnc(O)nc1 + hydrogen atom, [H]	96.8
C-C	acetyl radical, C[C]=O + Oc1nc[c]cn1	100.6
O-H	CC(=O)c1cnc([O])nc1 + hydrogen atom, [H]	104.9
C-H	CC(=O)c1[c]nc(O)nc1 + hydrogen atom, [H]	106.0
C-O	CC(=O)c1cn[c]nc1 + hydroxyl radical, [OH]	119.3

**CC(=O)c1ncc(-c2ccccc2)cn1**

bond	radicals formed	enthalpy of homolysis (kcal/mol)
C-C	methyl radical, [CH3] + O=[C]c1ncc(-c2ccccc2)cn1	86.4
C-C	acetyl radical, C[C]=O + [c]1ncc(-c2ccccc2)cn1	91.5
C-H	[CH2]C(=O)c1ncc(-c2ccccc2)cn1 + hydrogen atom, [H]	95.4
C-H	CC(=O)c1n[c]c(-c2ccccc2)cn1 + hydrogen atom, [H]	105.7
C-H	CC(=O)c1ncc(-c2[c]cccc2)cn1 + hydrogen atom, [H]	112.8
C-H	CC(=O)c1ncc(-c2c[c]ccc2)cn1 + hydrogen atom, [H]	113.0
C-H	CC(=O)c1ncc(-c2cc[c]cc2)cn1 + hydrogen atom, [H]	113.2
C-C	CC(=O)c1nc[c]cn1 + phenyl radical, [c]1ccccc1	120.2

**CC(=O)c1ncc(C#N)cn1**

bond	radicals formed	enthalpy of homolysis (kcal/mol)
C-C	methyl radical, [CH3] + N#Cc1cnc([C]=O)nc1	86.2
C-C	acetyl radical, C[C]=O + N#Cc1cn[c]nc1	91.1
C-H	[CH2]C(=O)c1ncc(C#N)cn1 + hydrogen atom, [H]	95.4
C-H	CC(=O)c1n[c]c(C#N)cn1 + hydrogen atom, [H]	107.7
C-C	CC(=O)c1nc[c]cn1 + [C]#N	131.9